Dissociation curves, computed (gas phase, molecules kept rigid in the shapes that they have in contact, zero with the same shapes far apart, machine-learned potential, ±0.004 eV)

CO[C@@H]1CCN1 and CS, N···S

| distance (Å) | interaction energy (eV) |
| --- | --- |
| 3.07 | -0.137 |
| 3.27 | -0.226 |
| 3.47 | -0.247 |
| 3.67 | -0.234 |
| 3.87 | -0.207 |
| 4.17 | -0.163 |
| 4.47 | -0.124 |
| 4.97 | -0.078 |
| 5.47 | -0.050 |
| 6.47 | -0.022 |
| 7.47 | -0.012 |
| 9.47 | -0.005 |

CCB(C)C and Cl, B···Cl

| distance (Å) | interaction energy (eV) |
| --- | --- |
| 3.20 | -0.038 |
| 3.40 | -0.084 |
| 3.60 | -0.094 |
| 3.80 | -0.088 |
| 4.00 | -0.076 |
| 4.30 | -0.056 |
| 4.60 | -0.040 |
| 5.10 | -0.022 |
| 5.60 | -0.012 |
| 6.60 | -0.004 |
| 7.60 | -0.002 |
| 9.60 | 0.000 |

OCC(Cl)Cl and O=c1cc[nH]c(=O)[nH]1, H···O

| distance (Å) | interaction energy (eV) |
| --- | --- |
| 1.47 | -0.164 |
| 1.67 | -0.422 |
| 1.87 | -0.479 |
| 2.07 | -0.448 |
| 2.27 | -0.385 |
| 2.57 | -0.284 |
| 2.87 | -0.200 |
| 3.37 | -0.109 |
| 3.87 | -0.060 |
| 4.87 | -0.020 |
| 5.87 | -0.007 |
| 7.87 | -0.001 |